# Calculated bond strengths (gas phase, 298.15 K, from a machine-learned potential, ±0.5 kcal/mol)

## C#CCC=CN(C)C

bond	radicals formed	bond dissociation enthalpy (kcal/mol)
C-C	[C]#C + [CH2]C=CN(C)C	108.3
C-C	C#C[CH2] + [CH]=CN(C)C	90.0
C-N	[CH]=CCC#C + C[N]C	96.0
C-N	C#CCC=C[N]C + [CH3] (methyl radical)	67.4
C-H	[C]#CCC=CN(C)C + [H] (hydrogen atom)	133.1
C-H	C#C[CH]C=CN(C)C + [H] (hydrogen atom)	75.6
C-H	C#CC[C]=CN(C)C + [H] (hydrogen atom)	111.0
C-H	C#CCC=[C]N(C)C + [H] (hydrogen atom)	106.2
C-H	C#CCC=CN([CH2])C + [H] (hydrogen atom)	90.9

## C#CCC=C[N+](=O)[O-]

bond	radicals formed	bond dissociation enthalpy (kcal/mol)
C-C	[C]#C + [CH2]C=C[N+](=O)[O-]	108.7
C-C	C#C[CH2] + [CH]=C[N+](=O)[O-]	92.9
C-H	[C]#CCC=C[N+](=O)[O-] + [H] (hydrogen atom)	133.9
C-H	C#C[CH]C=C[N+](=O)[O-] + [H] (hydrogen atom)	78.5
C-H	C#CC[C]=C[N+](=O)[O-] + [H] (hydrogen atom)	112.4
C-H	C#CCC=[C][N+](=O)[O-] + [H] (hydrogen atom)	118.2
C-N	[CH]=CCC#C + O=[N+][O-]	72.6

## C=C(C)C=CC

bond	radicals formed	bond dissociation enthalpy (kcal/mol)
C-C	C=[C]C=CC + [CH3] (methyl radical)	92.2
C-C	C=[C]C + [CH]=CC	113.7
C-C	[CH]=CC(=C)C + [CH3] (methyl radical)	101.8
C-H	[CH]=C(C)C=CC + [H] (hydrogen atom)	112.7
C-H	[CH2]C(=C)C=CC + [H] (hydrogen atom)	90.8
C-H	C=C(C)[C]=CC + [H] (hydrogen atom)	103.9
C-H	C=C(C)C=[C]C + [H] (hydrogen atom)	108.2
C-H	[CH2]C=CC(=C)C + [H] (hydrogen atom)	82.9

## C=C(C)C=CC(=O)O

bond	radicals formed	bond dissociation enthalpy (kcal/mol)
C-C	C=[C]C=CC(=O)O + [CH3] (methyl radical)	90.8
C-C	C=[C]C + [CH]=CC(=O)O	116.0
C-C	[CH]=CC(=C)C + O=[C]O	105.9
C-O	C=C(C)C=C[C]=O + [OH] (hydroxyl radical)	108.7
C-H	[CH]=C(C)C=CC(=O)O + [H] (hydrogen atom)	113.0
C-H	[CH2]C(=C)C=CC(=O)O + [H] (hydrogen atom)	91.1
C-H	C=C(C)[C]=CC(=O)O + [H] (hydrogen atom)	104.9
C-H	C=C(C)C=[C]C(=O)O + [H] (hydrogen atom)	112.9
O-H	C=C(C)C=CC([O])=O + [H] (hydrogen atom)	109.6

## C=C(C)C=CN

bond	radicals formed	bond dissociation enthalpy (kcal/mol)
C-C	C=[C]C=CN + [CH3] (methyl radical)	89.6
C-C	C=[C]C + [CH]=CN	115.0
C-N	[CH]=CC(=C)C + [NH2] (amino radical)	102.4
C-H	[CH]=C(C)C=CN + [H] (hydrogen atom)	112.7
C-H	[CH2]C(=C)C=CN + [H] (hydrogen atom)	90.8
C-H	C=C(C)[C]=CN + [H] (hydrogen atom)	106.5
C-H	C=C(C)C=[C]N + [H] (hydrogen atom)	106.9
N-H	C=C(C)C=C[NH] + [H] (hydrogen atom)	82.5

## C=C(C)C=CN(C)C

bond	radicals formed	bond dissociation enthalpy (kcal/mol)
C-C	C=[C]C=CN(C)C + [CH3] (methyl radical)	92.6
C-C	C=[C]C + [CH]=CN(C)C	114.8
C-N	[CH]=CC(=C)C + C[N]C	96.1
C-N	C=C(C)C=C[N]C + [CH3] (methyl radical)	63.2
C-H	[CH]=C(C)C=CN(C)C + [H] (hydrogen atom)	112.7
C-H	[CH2]C(=C)C=CN(C)C + [H] (hydrogen atom)	90.6
C-H	C=C(C)[C]=CN(C)C + [H] (hydrogen atom)	105.7
C-H	C=C(C)C=[C]N(C)C + [H] (hydrogen atom)	106.1
C-H	[CH2]N(C)C=CC(=C)C + [H] (hydrogen atom)	90.2

## C=C(C)C=COC

bond	radicals formed	bond dissociation enthalpy (kcal/mol)
C-C	C=[C]C=COC + [CH3] (methyl radical)	94.4
C-C	C=[C]C + [CH]=COC	114.2
C-O	[CH]=CC(=C)C + C[O] (methoxy radical)	100.6
C-O	C=C(C)C=C[O] + [CH3] (methyl radical)	55.7
C-H	[CH]=C(C)C=COC + [H] (hydrogen atom)	112.7
C-H	[CH2]C(=C)C=COC + [H] (hydrogen atom)	90.9
C-H	C=C(C)[C]=COC + [H] (hydrogen atom)	105.2
C-H	C=C(C)C=[C]OC + [H] (hydrogen atom)	109.4
C-H	[CH2]OC=CC(=C)C + [H] (hydrogen atom)	98.2

## C=C(C)C=CP(C)C

bond	radicals formed	bond dissociation enthalpy (kcal/mol)
C-C	C=[C]C=CP(C)C + [CH3] (methyl radical)	91.7
C-C	C=[C]C + [CH]=CP(C)C	112.6
C-P	[CH]=CC(=C)C + C[P]C	85.1
C-P	C=C(C)C=C[P]C + [CH3] (methyl radical)	68.3
C-H	[CH]=C(C)C=CP(C)C + [H] (hydrogen atom)	112.8
C-H	[CH2]C(=C)C=CP(C)C + [H] (hydrogen atom)	90.8
C-H	C=C(C)[C]=CP(C)C + [H] (hydrogen atom)	101.3
C-H	C=C(C)C=[C]P(C)C + [H] (hydrogen atom)	101.9
C-H	[CH2]P(C)C=CC(=C)C + [H] (hydrogen atom)	97.7